**Geometry, computed (gas phase, Å, at the energy minimum)**

32
C14H8FN5O4
O -0.1057 -1.7814 -5.3381
C -1.2140 -0.2873 -3.8581
C -0.2820 0.8093 3.2172
C 0.7163 0.5464 4.1999
N -1.9280 0.6070 -1.3356
C 1.0752 -0.9856 -3.0197
H 0.1600 1.2041 6.1962
H 2.3262 0.3907 7.1332
H -1.2827 0.7894 0.7069
C 1.7992 -0.0848 3.5390
C 0.2322 0.3356 2.0346
F -3.8802 1.3490 -2.1301
N 1.4760 -0.2016 2.2093
C -2.4340 0.3326 -3.6560
C -2.7174 0.7547 -2.3616
N -0.3696 0.3663 0.7872
C 0.1481 -0.1449 -0.3544
H 1.2798 -2.0092 -2.6896
H -1.2961 -0.7451 -7.0016
N 2.9333 -0.5010 4.0714
C -0.7413 0.0150 -1.5490
C 2.1052 0.2826 6.0811
N 3.0849 -0.3097 5.3784
H -3.1433 0.4772 -4.4549
O 1.8961 -0.2991 -3.5713
H 2.0258 -0.6109 1.4710
O -1.5578 -0.2933 -6.1890
H -1.2412 1.2783 3.3480
C 0.8982 0.7357 5.5615
C -0.3194 -0.4458 -2.7891
C -0.8748 -0.8714 -5.1903
O 1.2312 -0.7029 -0.4463

Structure: O=Cc1c(C(=O)O)cc(F)nc1C(=O)Nc1cc2ccnnc2[nH]1